## Effects of one substituent, computed (gas phase, 298.15 K, ±2 kJ/mol)

### Bond dissociation enthalpy

substituent: molecule, product, bond dissociation enthalpy (kJ/mol)
dimethylamino: CN(C)NC(=O)NC1CC1, CN(C)[NH] + O=[C]NC1CC1, 320
4-cyanophenyl: N#Cc1ccc(NC(=O)NC2CC2)cc1, N#Cc1ccc([NH])cc1 + O=[C]NC1CC1, 351
methylsulfonyl: CS(=O)(=O)NC(=O)NC1CC1, CS([NH])(=O)=O + O=[C]NC1CC1, 399
isopropyl: CC(C)NC(=O)NC1CC1, CC(C)[NH] + O=[C]NC1CC1, 402
H: NC(=O)NC1CC1, [NH2] + O=[C]NC1CC1, 409

### Deprotonation enthalpy

substituent: molecule, product, deprotonation enthalpy (kJ/mol)
fluoro: O=CN1CCC(F)CC1=O, O=CN1CCC(F)[CH-]C1=O, 1446
formyl: O=CC1CCN(C=O)C(=O)C1, O=CC1[CH-]C(=O)N(C=O)CC1, 1448
phenyl: O=CN1CCC(c2ccccc2)CC1=O, O=CN1CCC(c2ccccc2)[CH-]C1=O, 1473
dimethylamino: CN(C)C1CCN(C=O)C(=O)C1, CN(C)C1[CH-]C(=O)N(C=O)CC1, 1475
amino: NC1CCN(C=O)C(=O)C1, NC1[CH-]C(=O)N(C=O)CC1, 1479

### Proton affinity

substituent: molecule, product, proton affinity (kJ/mol)
chloro: O=C(Cl)C(=O)CCl, O=C(Cl)C(=[OH+])CCl, 726
hydroxy: O=C(O)C(=O)CCl, O=C(O)C(=[OH+])CCl, 743
carboxy: O=C(O)C(=O)C(=O)CCl, O=C(O)C(=O)C(=[OH+])CCl, 767
trimethylsilyl: C[Si](C)(C)C(=O)C(=O)CCl, C[Si](C)(C)C(=O)C(=[OH+])CCl, 797
dimethylamino: CN(C)C(=O)C(=O)CCl, CN(C)C(=O)C(=[OH+])CCl, 798